Calculated electron affinities of radicals (isolated molecules, 298.15 K, ±1.9 kJ/mol)

| radical | anion | electron affinity (kJ/mol) |
| --- | --- | --- |
| COCC1C=C([NH])C1 | COCC1C=C([NH-])C1 | 137 |
| CC(=O)[CH]C(O)CCN | CC(=O)[CH-]C(O)CCN | 216 |
| [CH2]S(=O)(=O)C=C(C)O | [CH2-]S(=O)(=O)C=C(C)O | 230 |
| CC(=O)CC([O])CCN | CC(=O)CC([O-])CCN | 240 |
| [CH2]C(=O)CC(O)CCN | [CH2-]C(=O)CC(O)CCN | 242 |
| CC([O])=CS(C)(=O)=O | CC([O-])=CS(C)(=O)=O | 306 |
| [O]C(=O)C=CCOO | O=C([O-])C=CCOO | 386 |